## Bond lengths and angles, calculated (gas phase, atoms numbered as in the SMILES, hydrogens last)

### C#C[C@@H](Oc1cccnn1)c1cc(Cl)cc(C#CC(N)=O)c1N

| bond | length (Å) |
| --- | --- |
| C1#C2 | 1.204 |
| C2-C3 | 1.462 |
| C3-O4 | 1.450 |
| O4-C5 | 1.341 |
| C5:C6 | 1.406 |
| C6:C7 | 1.366 |
| C7:C8 | 1.405 |
| C8:N9 | 1.318 |
| N9:N10 | 1.344 |
| C3-C11 | 1.513 |
| C11:C12 | 1.391 |
| C12:C13 | 1.386 |
| C13-Cl14 | 1.732 |
| C13:C15 | 1.383 |
| C15:C16 | 1.395 |
| C16-C17 | 1.423 |
| C17#C18 | 1.211 |
| C18-C19 | 1.455 |
| C19-N20 | 1.358 |
| C19=O21 | 1.215 |
| C16:C22 | 1.415 |
| C22-N23 | 1.377 |
| N10:C5 | 1.317 |
| C22:C11 | 1.407 |
| C1-H24 | 1.062 |
| C3-H25 | 1.087 |
| C6-H26 | 1.079 |
| C7-H27 | 1.080 |
| C8-H28 | 1.080 |
| C12-H29 | 1.081 |
| C15-H30 | 1.080 |
| N20-H31 | 1.001 |
| N20-H32 | 1.003 |
| N23-H33 | 1.014 |
| N23-H34 | 1.008 |

| angle | value (degrees) |
| --- | --- |
| C1-C2-C3 | 178.6 |
| C2-C3-O4 | 105.4 |
| C2-C3-C11 | 111.6 |
| O4-C3-C11 | 111.4 |
| C3-O4-C5 | 117.3 |
| O4-C5-C6 | 116.5 |
| O4-C5-N10 | 119.8 |
| C6-C5-N10 | 123.7 |
| C5-C6-C7 | 116.2 |
| C6-C7-C8 | 117.8 |
| C7-C8-N9 | 123.3 |
| C8-N9-N10 | 119.0 |
| N9-N10-C5 | 120.0 |
| C3-C11-C12 | 117.9 |

### C#C[C@@H](Oc1ncc(C=C)nc1CO)S(N)(=O)=O

| bond | length (Å) |
| --- | --- |
| C1#C2 | 1.204 |
| C2-C3 | 1.451 |
| C3-O4 | 1.416 |
| O4-C5 | 1.362 |
| C5:N6 | 1.304 |
| N6:C7 | 1.344 |
| C7:C8 | 1.384 |
| C8-C9 | 1.463 |
| C9=C10 | 1.335 |
| C8:N11 | 1.352 |
| N11:C12 | 1.313 |
| C12-C13 | 1.504 |
| C13-O14 | 1.401 |
| C3-S15 | 1.821 |
| S15-N16 | 1.623 |
| S15=O17 | 1.423 |
| S15=O18 | 1.421 |
| C12:C5 | 1.410 |
| C1-H19 | 1.062 |
| C3-H20 | 1.090 |
| C7-H21 | 1.081 |
| C9-H22 | 1.083 |
| C10-H23 | 1.079 |
| C10-H24 | 1.080 |
| C13-H25 | 1.095 |
| C13-H26 | 1.093 |
| O14-H27 | 0.966 |
| N16-H28 | 1.009 |
| N16-H29 | 1.010 |

| angle | value (degrees) |
| --- | --- |
| C1-C2-C3 | 178.0 |
| C2-C3-O4 | 109.6 |
| C2-C3-S15 | 110.7 |
| O4-C3-S15 | 107.7 |
| C3-O4-C5 | 116.8 |
| O4-C5-N6 | 121.2 |
| O4-C5-C12 | 115.7 |
| N6-C5-C12 | 123.1 |
| C5-N6-C7 | 116.2 |
| N6-C7-C8 | 122.4 |
| C7-C8-C9 | 120.9 |
| C7-C8-N11 | 119.8 |
| C9-C8-N11 | 119.3 |
| C8-C9-C10 | 124.4 |

### C#C[C@@H](Oc1nsnc1NC(=O)c1nnn[nH]1)[C@H](O)Br

| bond | length (Å) |
| --- | --- |
| C1#C2 | 1.204 |
| C2-C3 | 1.457 |
| C3-O4 | 1.444 |
| O4-C5 | 1.332 |
| C5:N6 | 1.308 |
| N6:S7 | 1.635 |
| S7:N8 | 1.631 |
| N8:C9 | 1.310 |
| C9-N10 | 1.399 |
| N10-C11 | 1.353 |
| C11=O12 | 1.218 |
| C11-C13 | 1.479 |
| C13:N14 | 1.312 |
| N14:N15 | 1.357 |
| N15:N16 | 1.293 |
| N16:N17 | 1.338 |
| C3-C18 | 1.528 |
| C18-O19 | 1.383 |
| C18-Br20 | 1.933 |
| C9:C5 | 1.433 |
| N17:C13 | 1.335 |
| C1-H21 | 1.062 |
| C3-H22 | 1.089 |
| N10-H23 | 1.011 |
| N17-H24 | 1.007 |
| C18-H25 | 1.090 |
| O19-H26 | 0.971 |

| angle | value (degrees) |
| --- | --- |
| C1-C2-C3 | 178.6 |
| C2-C3-O4 | 109.8 |
| C2-C3-C18 | 114.0 |
| O4-C3-C18 | 103.2 |
| C3-O4-C5 | 117.0 |
| O4-C5-N6 | 125.3 |
| O4-C5-C9 | 121.1 |
| N6-C5-C9 | 113.7 |
| C5-N6-S7 | 106.9 |
| N6-S7-N8 | 98.9 |
| S7-N8-C9 | 107.0 |
| N8-C9-N10 | 120.6 |
| N8-C9-C5 | 113.5 |
| N10-C9-C5 | 125.8 |

### C#C[C@@H](P(C)C)[C@@](C)(CCl)[C@@H]1CO[C@](CCO)([C@@H](C)P(C)C)C1

| bond | length (Å) |
| --- | --- |
| C1#C2 | 1.208 |
| C2-C3 | 1.458 |
| C3-P4 | 1.885 |
| P4-C5 | 1.835 |
| P4-C6 | 1.835 |
| C3-C7 | 1.559 |
| C7-C8 | 1.530 |
| C7-C9 | 1.534 |
| C9-Cl10 | 1.790 |
| C7-C11 | 1.548 |
| C11-C12 | 1.528 |
| C12-O13 | 1.426 |
| O13-C14 | 1.454 |
| C14-C15 | 1.534 |
| C15-C16 | 1.523 |
| C16-O17 | 1.415 |
| C14-C18 | 1.540 |
| C18-C19 | 1.530 |
| C18-P20 | 1.866 |
| P20-C21 | 1.837 |
| P20-C22 | 1.840 |
| C14-C23 | 1.530 |
| C23-C11 | 1.531 |
| C1-H24 | 1.062 |
| C3-H25 | 1.095 |
| C5-H26 | 1.090 |
| C5-H27 | 1.088 |
| C5-H28 | 1.090 |
| C6-H29 | 1.089 |
| C6-H30 | 1.090 |
| C6-H31 | 1.090 |
| C8-H32 | 1.088 |
| C8-H33 | 1.090 |
| C8-H34 | 1.090 |
| C9-H35 | 1.085 |
| C9-H36 | 1.086 |
| C11-H37 | 1.093 |
| C12-H38 | 1.095 |
| C12-H39 | 1.089 |
| C15-H40 | 1.093 |
| C15-H41 | 1.092 |
| C16-H42 | 1.096 |
| C16-H43 | 1.089 |
| O17-H44 | 0.964 |
| C18-H45 | 1.095 |
| C19-H46 | 1.088 |
| C19-H47 | 1.091 |
| C19-H48 | 1.090 |
| C21-H49 | 1.092 |
| C21-H50 | 1.090 |
| C21-H51 | 1.086 |
| C22-H52 | 1.090 |
| C22-H53 | 1.092 |
| C22-H54 | 1.088 |
| C23-H55 | 1.090 |
| C23-H56 | 1.086 |

| angle | value (degrees) |
| --- | --- |
| C1-C2-C3 | 177.9 |
| C2-C3-P4 | 110.6 |
| C2-C3-C7 | 112.3 |
| P4-C3-C7 | 116.4 |
| C3-P4-C5 | 103.6 |
| C3-P4-C6 | 97.5 |
| C5-P4-C6 | 98.4 |
| C3-C7-C8 | 110.8 |
| C3-C7-C9 | 108.1 |
| C3-C7-C11 | 110.8 |
| C8-C7-C9 | 105.5 |
| C8-C7-C11 | 112.5 |
| C9-C7-C11 | 109.0 |
| C7-C9-Cl10 | 113.5 |

### C#C[C@@H](P(C)C)[C@@](C)(CCl)[C@H]1CO[C@](CCO)([C@@H](C)P(C)C)C1

| bond | length (Å) |
| --- | --- |
| C1#C2 | 1.207 |
| C2-C3 | 1.458 |
| C3-P4 | 1.893 |
| P4-C5 | 1.840 |
| P4-C6 | 1.834 |
| C3-C7 | 1.569 |
| C7-C8 | 1.526 |
| C7-C9 | 1.531 |
| C9-Cl10 | 1.792 |
| C7-C11 | 1.546 |
| C11-C12 | 1.527 |
| C12-O13 | 1.419 |
| O13-C14 | 1.446 |
| C14-C15 | 1.534 |
| C15-C16 | 1.520 |
| C16-O17 | 1.415 |
| C14-C18 | 1.540 |
| C18-C19 | 1.526 |
| C18-P20 | 1.874 |
| P20-C21 | 1.839 |
| P20-C22 | 1.843 |
| C14-C23 | 1.538 |
| C23-C11 | 1.533 |
| C1-H24 | 1.062 |
| C3-H25 | 1.094 |
| C5-H26 | 1.092 |
| C5-H27 | 1.087 |
| C5-H28 | 1.090 |
| C6-H29 | 1.087 |
| C6-H30 | 1.090 |
| C6-H31 | 1.091 |
| C8-H32 | 1.090 |
| C8-H33 | 1.087 |
| C8-H34 | 1.091 |
| C9-H35 | 1.086 |
| C9-H36 | 1.087 |
| C11-H37 | 1.092 |
| C12-H38 | 1.097 |
| C12-H39 | 1.089 |
| C15-H40 | 1.093 |
| C15-H41 | 1.092 |
| C16-H42 | 1.090 |
| C16-H43 | 1.096 |
| O17-H44 | 0.965 |
| C18-H45 | 1.096 |
| C19-H46 | 1.091 |
| C19-H47 | 1.090 |
| C19-H48 | 1.089 |
| C21-H49 | 1.091 |
| C21-H50 | 1.090 |
| C21-H51 | 1.089 |
| C22-H52 | 1.090 |
| C22-H53 | 1.091 |
| C22-H54 | 1.090 |
| C23-H55 | 1.090 |
| C23-H56 | 1.085 |

| angle | value (degrees) |
| --- | --- |
| C1-C2-C3 | 179.0 |
| C2-C3-P4 | 110.6 |
| C2-C3-C7 | 111.2 |
| P4-C3-C7 | 114.0 |
| C3-P4-C5 | 99.3 |
| C3-P4-C6 | 100.4 |
| C5-P4-C6 | 97.5 |
| C3-C7-C8 | 108.9 |
| C3-C7-C9 | 106.1 |
| C3-C7-C11 | 107.5 |
| C8-C7-C9 | 110.3 |
| C8-C7-C11 | 113.1 |
| C9-C7-C11 | 110.7 |
| C7-C9-Cl10 | 114.5 |